Computed bond dissociation enthalpy by substituent (isolated molecules, 298.15 K, from a machine-learned potential, ±0.03 eV)

substituent: molecule, product, bond dissociation enthalpy (eV)
- dimethylamino: CN(C)c1cccnc1C(=O)N=[N+]=[N-], CN(C)c1c[c]cnc1C(=O)N=[N+]=[N-] + [H], 4.832
- hydroxy: [N-]=[N+]=NC(=O)c1ncccc1O, [N-]=[N+]=NC(=O)c1nc[c]cc1O + [H], 4.896
- cyclopropyl: [N-]=[N+]=NC(=O)c1ncccc1C1CC1, [N-]=[N+]=NC(=O)c1nc[c]cc1C1CC1 + [H], 4.906
- aminomethyl: [N-]=[N+]=NC(=O)c1ncccc1CN, [N-]=[N+]=NC(=O)c1nc[c]cc1CN + [H], 4.909
- bromo: [N-]=[N+]=NC(=O)c1ncccc1Br, [N-]=[N+]=NC(=O)c1nc[c]cc1Br + [H], 4.921
- H: [N-]=[N+]=NC(=O)c1ccccn1, [N-]=[N+]=NC(=O)c1cc[c]cn1 + [H], 4.926
- acetyl: CC(=O)c1cccnc1C(=O)N=[N+]=[N-], CC(=O)c1c[c]cnc1C(=O)N=[N+]=[N-] + [H], 4.930
- cyano: N#Cc1cccnc1C(=O)N=[N+]=[N-], N#Cc1c[c]cnc1C(=O)N=[N+]=[N-] + [H], 4.954

- vinyl: C=CCC(=O)CC=[N+]=[N-], [CH2]C=C + [N-]=[N+]=CC[C]=O, 2.992
- dimethylamino: CN(C)CC(=O)CC=[N+]=[N-], [CH2]N(C)C + [N-]=[N+]=CC[C]=O, 3.300
- acetyl: CC(=O)CC(=O)CC=[N+]=[N-], [CH2]C(C)=O + [N-]=[N+]=CC[C]=O, 3.347
- carboxy: [N-]=[N+]=CCC(=O)CC(=O)O, [N-]=[N+]=CC[C]=O + [CH2]C(=O)O, 3.392
- methoxycarbonyl: COC(=O)CC(=O)CC=[N+]=[N-], [CH2]C(=O)OC + [N-]=[N+]=CC[C]=O, 3.466
- methyl: CCC(=O)CC=[N+]=[N-], [CH2]C + [N-]=[N+]=CC[C]=O, 3.624
- isopropyl: CC(C)CC(=O)CC=[N+]=[N-], [CH2]C(C)C + [N-]=[N+]=CC[C]=O, 3.658
- H: CC(=O)CC=[N+]=[N-], [CH3] + [N-]=[N+]=CC[C]=O, 3.664

- dimethylamino: CN(C)c1ccc2ccc(O)cc2n1, CN(C)c1ccc2ccc(O)[c]c2n1 + [H], 5.009
- amino: Nc1ccc2ccc(O)cc2n1, Nc1ccc2ccc(O)[c]c2n1 + [H], 5.014
- methylthio: CSc1ccc2ccc(O)cc2n1, CSc1ccc2ccc(O)[c]c2n1 + [H], 5.016
- aminomethyl: NCc1ccc2ccc(O)cc2n1, NCc1ccc2ccc(O)[c]c2n1 + [H], 5.017
- acetamido: CC(=O)Nc1ccc2ccc(O)cc2n1, CC(=O)Nc1ccc2ccc(O)[c]c2n1 + [H], 5.018
- tert-butyl: CC(C)(C)c1ccc2ccc(O)cc2n1, CC(C)(C)c1ccc2ccc(O)[c]c2n1 + [H], 5.018
- methyl: Cc1ccc2ccc(O)cc2n1, Cc1ccc2ccc(O)[c]c2n1 + [H], 5.019
- ethyl: CCc1ccc2ccc(O)cc2n1, CCc1ccc2ccc(O)[c]c2n1 + [H], 5.020
- phenyl: Oc1ccc2ccc(-c3ccccc3)nc2c1, Oc1[c]c2nc(-c3ccccc3)ccc2cc1 + [H], 5.021
- hydroxymethyl: OCc1ccc2ccc(O)cc2n1, OCc1ccc2ccc(O)[c]c2n1 + [H], 5.023
- H: Oc1ccc2cccnc2c1, Oc1[c]c2ncccc2cc1 + [H], 5.025
- acetyl: CC(=O)c1ccc2ccc(O)cc2n1, CC(=O)c1ccc2ccc(O)[c]c2n1 + [H], 5.025
- carboxy: O=C(O)c1ccc2ccc(O)cc2n1, O=C(O)c1ccc2ccc(O)[c]c2n1 + [H], 5.030
- ethynyl: C#Cc1ccc2ccc(O)cc2n1, C#Cc1ccc2ccc(O)[c]c2n1 + [H], 5.032
- methoxycarbonyl: COC(=O)c1ccc2ccc(O)cc2n1, COC(=O)c1ccc2ccc(O)[c]c2n1 + [H], 5.033
- chloro: Oc1ccc2ccc(Cl)nc2c1, Oc1[c]c2nc(Cl)ccc2cc1 + [H], 5.037
- bromo: Oc1ccc2ccc(Br)nc2c1, Oc1[c]c2nc(Br)ccc2cc1 + [H], 5.038
- trifluoromethyl: Oc1ccc2ccc(C(F)(F)F)nc2c1, Oc1[c]c2nc(C(F)(F)F)ccc2cc1 + [H], 5.042
- cyano: N#Cc1ccc2ccc(O)cc2n1, N#Cc1ccc2ccc(O)[c]c2n1 + [H], 5.047
- nitro: O=[N+]([O-])c1ccc2ccc(O)cc2n1, O=[N+]([O-])c1ccc2ccc(O)[c]c2n1 + [H], 5.053